Computed conformers of O=S(=O)(Nc1c[nH]cn1)c1ccccc1 (isolated molecules, atoms numbered as in the SMILES, hydrogens last, ±0.004 eV):

conformer,shape,energy above the lowest (eV)
1,O1-S2-N4-C5 -54°; S2-N4-C5-C6 54°; O1-S2-C10-C11 22°,0.000
2,O1-S2-N4-C5 173°; S2-N4-C5-C6 54°; O1-S2-C10-C11 -29°,0.001
3,O1-S2-N4-C5 -50°; S2-N4-C5-C6 43°; O1-S2-C10-C11 -45°,0.169
4,O1-S2-N4-C5 -53°; S2-N4-C5-C6 45°; O1-S2-C10-C11 138°,0.169